**Computed deprotonation enthalpies (gas phase, 298.15 K, machine-learned potential, ±0.5 kcal/mol)**

CCC(CN)CC(N)=O:

| ion formed | atom | deprotonation enthalpy (kcal/mol) |
| --- | --- | --- |
| CCC(CN)CC([NH-])=O | N | 359.1 |
| CCC([CH-]C(N)=O)CN | C | 370.8 |

CCC(CN)CCCl:

| ion formed | atom | deprotonation enthalpy (kcal/mol) |
| --- | --- | --- |
| CCC(C[NH-])CCCl | N | 388.6 |

CCC(Cl)CN:

| ion formed | atom | deprotonation enthalpy (kcal/mol) |
| --- | --- | --- |
| CCC(Cl)C[NH-] | N | 385.7 |

CCCC(C)CN:

| ion formed | atom | deprotonation enthalpy (kcal/mol) |
| --- | --- | --- |
| CCCC(C)C[NH-] | N | 395.1 |

CCCC(CN)C1CO1:

| ion formed | atom | deprotonation enthalpy (kcal/mol) |
| --- | --- | --- |
| CCCC(C[NH-])C1CO1 | N | 389.7 |

CCCC(CN)SC:

| ion formed | atom | deprotonation enthalpy (kcal/mol) |
| --- | --- | --- |
| CCCC(C[NH-])SC | N | 390.2 |